Geometry and vibrations, calculated (isolated molecules, Å, at the energy minimum):

FC(F)(F)BCCc1ccccc1, C9H10BF3

Harmonic vibrations (cm^-1): 7, 19, 28, 69, 132, 150, 204, 298, 334, 348, 360, 410, 445, 500, 523, 527, 587, 629, 647, 712, 766, 791, 802, 859, 888, 920, 939, 987, 999, 1006, 1012, 1020, 1050, 1074, 1103, 1123, 1156, 1173, 1174, 1199, 1211, 1236, 1316, 1337, 1361, 1367, 1402, 1408, 1488, 1503, 1533, 1632, 1654, 2668, 2952, 3045, 3056, 3093, 3167, 3174, 3187, 3196, 3208
Zero-point energy: 108.9 kcal/mol
Entropy at 298.15 K (vibrations below 60 cm^-1 counted as 60): 465.0 J/(mol K)
Rotational constants (GHz): 1.483, 0.364, 0.345

23
C9H10BF3
F -3.296 0.130 -1.623
C -3.354 -0.493 -0.430
F -4.515 -0.132 0.152
F -3.454 -1.808 -0.689
B -2.097 -0.077 0.476
C -1.097 -1.150 0.960
C 0.225 -0.646 1.549
C 1.071 0.026 0.501
C 1.051 1.410 0.338
C 1.798 2.020 -0.666
C 2.576 1.251 -1.521
C 2.605 -0.132 -1.368
C 1.858 -0.737 -0.365
H -2.058 1.071 0.778
H -0.925 -1.898 0.181
H -1.674 -1.697 1.726
H 0.020 0.057 2.357
H 0.778 -1.480 1.982
H 0.453 2.016 1.006
H 1.775 3.096 -0.773
H 3.160 1.723 -2.299
H 3.212 -0.737 -2.026
H 1.888 -1.813 -0.246

CN(C)[C@@](S)(Cl)C(=O)N[C@@H]1CC[C@@](F)(Cl)N1, C8H14Cl2FN3OS

Harmonic vibrations (cm^-1): 14, 35, 41, 55, 87, 103, 149, 170, 178, 197, 212, 220, 242, 252, 260, 309, 323, 338, 358, 393, 414, 433, 442, 449, 481, 512, 527, 542, 679, 708, 720, 750, 789, 838, 854, 879, 924, 938, 948, 1003, 1016, 1041, 1072, 1078, 1105, 1122, 1126, 1136, 1182, 1221, 1232, 1247, 1264, 1274, 1315, 1333, 1348, 1365, 1397, 1442, 1460, 1472, 1487, 1496, 1500, 1505, 1511, 1525, 1544, 1726, 2682, 3000, 3005, 3087, 3098, 3106, 3108, 3123, 3144, 3147, 3161, 3165, 3583, 3598
Zero-point energy: 144.8 kcal/mol
Entropy at 298.15 K (vibrations below 60 cm^-1 counted as 60): 566.9 J/(mol K)
Rotational constants (GHz): 0.805, 0.195, 0.190

30
C8H14Cl2FN3OS
C -1.123 -1.679 -3.550
N -0.327 -0.980 -2.553
C 0.457 -1.910 -1.751
C -0.981 0.005 -1.811
S -1.806 1.284 -2.799
Cl -2.420 -0.709 -0.810
C 0.012 0.732 -0.874
O 1.007 1.237 -1.367
N -0.284 0.805 0.432
C 0.586 1.556 1.335
C 1.756 0.716 1.847
C 1.160 -0.039 3.045
C -0.109 0.745 3.390
F -1.226 -0.051 3.117
Cl -0.275 1.178 5.105
N -0.085 1.886 2.569
H -1.655 -0.964 -4.169
H -0.449 -2.258 -4.176
H -1.847 -2.355 -3.083
H -0.183 -2.545 -1.128
H 1.032 -2.541 -2.424
H 1.155 -1.366 -1.118
H -0.645 1.766 -3.267
H -1.096 0.328 0.792
H 0.912 2.447 0.806
H 2.147 0.065 1.071
H 2.548 1.386 2.172
H 0.862 -1.054 2.794
H 1.834 -0.076 3.894
H -0.958 2.389 2.509

CN(C)[C@@](S)(Cl)C(=O)N[C@H]1CC[C@@](F)(Cl)N1, C8H14Cl2FN3OS

Harmonic vibrations (cm^-1): 18, 31, 42, 75, 96, 124, 153, 175, 176, 202, 210, 220, 233, 243, 257, 294, 328, 342, 358, 386, 407, 412, 431, 455, 468, 483, 523, 551, 612, 684, 727, 746, 790, 830, 882, 912, 924, 944, 948, 996, 1021, 1041, 1060, 1078, 1114, 1122, 1128, 1142, 1182, 1214, 1232, 1245, 1260, 1271, 1326, 1342, 1353, 1367, 1402, 1443, 1463, 1473, 1487, 1497, 1500, 1502, 1511, 1525, 1538, 1724, 2682, 3001, 3007, 3082, 3092, 3093, 3107, 3108, 3148, 3150, 3161, 3164, 3613, 3618
Zero-point energy: 144.8 kcal/mol
Entropy at 298.15 K (vibrations below 60 cm^-1 counted as 60): 565.1 J/(mol K)
Rotational constants (GHz): 0.800, 0.181, 0.175

30
C8H14Cl2FN3OS
C -1.791 -3.882 0.268
N -1.262 -2.681 -0.358
C -0.105 -2.976 -1.192
C -1.111 -1.564 0.461
S -2.616 -1.052 1.340
Cl 0.082 -1.897 1.898
C -0.636 -0.339 -0.354
O -1.294 0.002 -1.324
N 0.455 0.316 0.062
C 0.878 1.541 -0.603
C -0.011 2.743 -0.249
C 0.749 3.414 0.893
C 2.182 3.189 0.459
F 2.529 4.143 -0.487
Cl 3.381 3.367 1.760
N 2.189 1.892 -0.088
H -1.045 -4.358 0.913
H -2.667 -3.639 0.860
H -2.075 -4.578 -0.518
H 0.171 -2.102 -1.776
H -0.375 -3.773 -1.880
H 0.752 -3.302 -0.591
H -3.247 -0.720 0.203
H 0.956 0.013 0.880
H 0.879 1.352 -1.675
H -1.017 2.427 0.013
H -0.068 3.411 -1.106
H 0.584 2.907 1.841
H 0.545 4.474 1.011
H 2.989 1.672 -0.659